**Reaction thermochemistry, computed (isolated molecules, 298.15 K, ±0.03 eV)**

reaction	type	heat of reaction (eV)
C=CCOC(=O)C(N)C(F)(F)F + ClCl → C=CCOC(=O)C(N)(Cl)C(F)(F)F + Cl	chlorination of a saturated carbon	-1.201
C=CCOC(=O)C(N)C(F)(F)F + Br → NC(C(=O)OCCCBr)C(F)(F)F	addition of hydrogen bromide to the C=C bond	-0.796
C=CCOC(=O)C(N)C(F)(F)F + Br → CC(Br)COC(=O)C(N)C(F)(F)F	addition of hydrogen bromide to the C=C bond	-0.830
C=CCOC(=O)C(N)C(F)(F)F + ClCl → C=CC(Cl)OC(=O)C(N)C(F)(F)F + Cl	chlorination of a saturated carbon	-1.234
C=CCOC(=O)C(N)C(F)(F)F + Cl → NC(C(=O)OCCCCl)C(F)(F)F	addition of hydrogen chloride to the C=C bond	-0.713
C=CCOC(=O)C(N)C(F)(F)F + BrBr → NC(C(=O)OCC(Br)CBr)C(F)(F)F	addition of bromine to the C=C bond	-1.222
C=CCOC(=O)C(N)C(F)(F)F + C → C=C + CCOC(=O)C(N)C(F)(F)F	exchange of groups with methane	0.138
C=CCOC(=O)C(N)C(F)(F)F + Cl → CC(Cl)COC(=O)C(N)C(F)(F)F	addition of hydrogen chloride to the C=C bond	-0.771
C=CCOC(=O)C(N)C(N)=O + Cl → NC(=O)C(N)C(=O)OCCCCl	addition of hydrogen chloride to the C=C bond	-0.744
C=CCOC(=O)C(N)C(N)=O + O → CC(O)COC(=O)C(N)C(N)=O	addition of water to the C=C bond	-0.614
C=CCOC(=O)C(N)C(N)=O + C → C=CCOC(=O)C(C)N + NC=O	exchange of groups with methane	0.347
C=CCOC(=O)C(N)C(N)=O + O → C=CCOC(=O)C(N)C(=O)O + N	hydrolysis of the C(=O)-N bond	0.122
C=CCOC(=O)C(N)C(N)=O + Br → CC(Br)COC(=O)C(N)C(N)=O	addition of hydrogen bromide to the C=C bond	-0.851
C=CCOC(=O)C(N)C(N)=O + BrBr → NC(=O)C(N)C(=O)OCC(Br)CBr	addition of bromine to the C=C bond	-1.272
C=CCOC(=O)C(N)C(N)=O + [H][H] → CCCOC(=O)C(N)C(N)=O	hydrogenation of the C=C bond	-1.388
C=CCOC(=O)C(N)C(N)=O + ClCl → C=CCOC(=O)C(N)(Cl)C(N)=O + Cl	chlorination of a saturated carbon	-1.289
C=CCOC(=O)C(N)C=O + O → NC(C=O)C(=O)OCCCO	addition of water to the C=C bond	-0.410
C=CCOC(=O)C(N)C=O + ClCl → C=CC(Cl)OC(=O)C(N)C=O + Cl	chlorination of a saturated carbon	-1.239
C=CCOC(=O)C(N)C=O + C → C=CC + COC(=O)C(N)C=O	exchange of groups with methane	0.159
C=CCOC(=O)C(N)C=O + CN → C=CCOC(=O)C(N)C=NC + O	imine formation with methylamine	-0.238
C=CCOC(=O)C(N)C=O + O → C=CCO + NC(C=O)C(=O)O	hydrolysis of the C(=O)-O bond	0.098
C=CCOC(=O)C(N)C=O + C → C=CCOC(C)=O + NCC=O	exchange of groups with methane	0.117
C=CCOC(=O)C(N)C=O + Cl → NC(C=O)C(=O)OCCCCl	addition of hydrogen chloride to the C=C bond	-0.660
C=CCOC(=O)C(N)C=O + NO → C=CCOC(=O)C(N)C=NO + O	oxime formation	-0.513
C=CCOC(=O)C(N)CC + C → C=C + CCOC(=O)C(N)CC	exchange of groups with methane	0.146
C=CCOC(=O)C(N)CC + C → C=CCOC(=O)C(C)N + CC	exchange of groups with methane	0.113
C=CCOC(=O)C(N)CC + BrBr → CCC(N)C(=O)OCC(Br)CBr	addition of bromine to the C=C bond	-1.276
C=CCOC(=O)C(N)CC + C=CC=C → CCC(N)C(=O)OCC1CC=CCC1	Diels-Alder reaction with 1,3-butadiene	-1.794
C=CCOC(=O)C(N)CC + Br → CCC(N)C(=O)OCC(C)Br	addition of hydrogen bromide to the C=C bond	-0.866
C=CCOC(=O)C(N)CC + ClCl → C=CC(Cl)OC(=O)C(N)CC + Cl	chlorination of a saturated carbon	-1.285
C=CCOC(=O)C(N)CC + [H][H] → CCCOC(=O)C(N)CC	hydrogenation of the C=C bond	-1.372
C=CCOC(=O)C(N)CC + O → CCC(N)C(=O)OCC(C)O	addition of water to the C=C bond	-0.603
C=CCOC(=O)C(N)CN + O → CC(O)COC(=O)C(N)CN	addition of water to the C=C bond	-0.603
C=CCOC(=O)C(N)CN + Br → CC(Br)COC(=O)C(N)CN	addition of hydrogen bromide to the C=C bond	-0.874
C=CCOC(=O)C(N)CN + Cl → CC(Cl)COC(=O)C(N)CN	addition of hydrogen chloride to the C=C bond	-0.727
C=CCOC(=O)C(N)CN + C → C=CC + COC(=O)C(N)CN	exchange of groups with methane	0.158
C=CCOC(=O)C(N)CN + BrBr → NCC(N)C(=O)OCC(Br)CBr	addition of bromine to the C=C bond	-1.285
C=CCOC(=O)C(N)CN + ClCl → C=CC(Cl)OC(=O)C(N)CN + Cl	chlorination of a saturated carbon	-1.296
C=CCOC(=O)C(N)CN + [H][H] → CCCOC(=O)C(N)CN	hydrogenation of the C=C bond	-1.373
C=CCOC(=O)C(N)CN + O → C=CCO + NCC(N)C(=O)O	hydrolysis of the C(=O)-O bond	0.084
C=CCOC(=O)C(N)NC(C)=O + Br → CC(=O)NC(N)C(=O)OCCCBr	addition of hydrogen bromide to the C=C bond	-0.864
C=CCOC(=O)C(N)NC(C)=O + ClCl → C=CCOC(=O)C(N)NC(=O)CCl + Cl	chlorination of a saturated carbon	-1.186
C=CCOC(=O)C(N)NC(C)=O + C → C=CCOC=O + CC(=O)NC(C)N	exchange of groups with methane	0.280
C=CCOC(=O)C(N)NC(C)=O + ClCl → C=CCOC(=O)C(N)(Cl)NC(C)=O + Cl	chlorination of a saturated carbon	-1.207
C=CCOC(=O)C(N)NC(C)=O + O → CC(=O)NC(N)C(=O)OCCCO	addition of water to the C=C bond	-0.484
C=CCOC(=O)C(N)NC(C)=O + Cl → CC(=O)NC(N)C(=O)OCC(C)Cl	addition of hydrogen chloride to the C=C bond	-0.750
C=CCOC(=O)C(N)NC(C)=O + O → C=CCO + CC(=O)NC(N)C(=O)O	hydrolysis of the C(=O)-O bond	0.016
C=CCOC(=O)C(N)NC(C)=O + [H][H] → CCCOC(=O)C(N)NC(C)=O	hydrogenation of the C=C bond	-1.430
C=CCOC(=O)C(N)O + Cl → CC(Cl)COC(=O)C(N)O	addition of hydrogen chloride to the C=C bond	-0.784
C=CCOC(=O)C(N)O + O → NC(O)C(=O)OCCCO	addition of water to the C=C bond	-0.419
C=CCOC(=O)C(N)O + Br → CC(Br)COC(=O)C(N)O	addition of hydrogen bromide to the C=C bond	-0.887
C=CCOC(=O)C(N)O → C=CCOC(=O)C(N)=O + [H][H]	loss of hydrogen from the alcohol	0.188
C=CCOC(=O)C(N)O + C → C=CC + COC(=O)C(N)O	exchange of groups with methane	0.153
C=CCOC(=O)C(N)O + O → CC(O)COC(=O)C(N)O	addition of water to the C=C bond	-0.597
C=CCOC(=O)C(N)O + C → C=C + CCOC(=O)C(N)O	exchange of groups with methane	0.136
C=CCOC(=O)C(N)O + [H][H] → CCCOC(=O)C(N)O	hydrogenation of the C=C bond	-1.392
C=CCOC(=O)C(N)S(C)(=O)=O + ClCl → C=CCOC(=O)C(N)S(=O)(=O)CCl + Cl	chlorination of a saturated carbon	-0.959
C=CCOC(=O)C(N)S(C)(=O)=O + Br → CC(Br)COC(=O)C(N)S(C)(=O)=O	addition of hydrogen bromide to the C=C bond	-0.833
C=CCOC(=O)C(N)S(C)(=O)=O + O → C=CCO + CS(=O)(=O)C(N)C(=O)O	hydrolysis of the C(=O)-O bond	0.229
C=CCOC(=O)C(N)S(C)(=O)=O + O → CS(=O)(=O)C(N)C(=O)OCCCO	addition of water to the C=C bond	-0.476
C=CCOC(=O)C(N)S(C)(=O)=O + Cl → CS(=O)(=O)C(N)C(=O)OCCCCl	addition of hydrogen chloride to the C=C bond	-0.623
C=CCOC(=O)C(N)S(C)(=O)=O + BrBr → CS(=O)(=O)C(N)C(=O)OCC(Br)CBr	addition of bromine to the C=C bond	-1.242
C=CCOC(=O)C(N)S(C)(=O)=O + Br → CS(=O)(=O)C(N)C(=O)OCCCBr	addition of hydrogen bromide to the C=C bond	-0.768
C=CCOC(=O)C(N)S(C)(=O)=O + [H][H] → CCCOC(=O)C(N)S(C)(=O)=O	hydrogenation of the C=C bond	-1.390